**Proton affinities (calculated, isolated molecules, 298.15 K, ±0.5 kcal/mol)**

CC(C)=N:

ion formed: atom, proton affinity (kcal/mol)
- CC(C)=[NH2+]: N, 224.6

CS(=O)(=O)C1CCN([N+](=O)[O-])C1:

- CS(=O)(=O)C1CC[NH+]([N+](=O)[O-])C1: N, 199.6
- CS(=O)(=[OH+])C1CCN([N+](=O)[O-])C1: O, 188.2

C=CN1CCN(O)CC1:

- C=C[NH+]1CCN(O)CC1: N, 221.1
- C=CN1CC[NH+](O)CC1: N, 215.2

C=Cc1cc(C(C)C)nc(SC)n1:

- C=Cc1cc(C(C)C)[nH+]c(SC)n1: N, 228.1
- C=Cc1cc(C(C)C)nc(SC)[nH+]1: N, 226.1
- C=Cc1cc(C(C)C)nc([SH+]C)n1: S, 201.0